# Calculated reaction thermochemistry (isolated molecules, 298.15 K, from a machine-learned potential, ±4 kJ/mol)

reaction	ΔH (kJ/mol)
CS(=O)(=O)c1cccc(NCSCCl)c1 + Cl → CSCNc1cccc(S(C)(=O)=O)c1 + ClCl	118.4
CS(=O)CNc1cccc(S(C)(=O)=O)c1 + O → CSCNc1cccc(S(C)(=O)=O)c1 + OO	217.5
CSCNc1ccc([N+](=O)[O-])c(S(C)(=O)=O)c1 + O → CSCNc1cccc(S(C)(=O)=O)c1 + O[N+](=O)[O-]	99.7
CSCNc1cc(S(C)(=O)=O)ccc1Cl + Cl → CSCNc1cccc(S(C)(=O)=O)c1 + ClCl	122.4
CSC(Cl)Nc1cccc(S(C)(=O)=O)c1 + Cl → CSCNc1cccc(S(C)(=O)=O)c1 + ClCl	126.8
CSCNc1cc([N+](=O)[O-])cc(S(C)(=O)=O)c1 + O → CSCNc1cccc(S(C)(=O)=O)c1 + O[N+](=O)[O-]	121.3
CSCNc1ccc(Cl)c(S(C)(=O)=O)c1 + Cl → CSCNc1cccc(S(C)(=O)=O)c1 + ClCl	103.7
CSCNc1cc(Cl)cc([N+](=O)[O-])c1 + Cl → CSCNc1cccc([N+](=O)[O-])c1 + ClCl	117.9
CSCNc1ccc([N+](=O)[O-])c([N+](=O)[O-])c1 + O → CSCNc1cccc([N+](=O)[O-])c1 + O[N+](=O)[O-]	84.3
CSCNc1cccc([N+](=O)[O-])c1[N+](=O)[O-] + O → CSCNc1cccc([N+](=O)[O-])c1 + O[N+](=O)[O-]	87.9
CSCNc1cccc(N)c1 + 2 O → CSCNc1cccc([N+](=O)[O-])c1 + 3 [H][H]	455.6
CS(=O)CNc1cccc([N+](=O)[O-])c1 + O → CSCNc1cccc([N+](=O)[O-])c1 + OO	217.4
CSCNc1ccc(Cl)c([N+](=O)[O-])c1 + Cl → CSCNc1cccc([N+](=O)[O-])c1 + ClCl	91.9
O=[N+]([O-])c1cccc(NCSCCl)c1 + Cl → CSCNc1cccc([N+](=O)[O-])c1 + ClCl	113.8
CSC(Cl)Nc1cccc([N+](=O)[O-])c1 + Cl → CSCNc1cccc([N+](=O)[O-])c1 + ClCl	125.7